## Conformers of CO/C=C\C=N/c1ccc(N)cc1, calculated (isolated molecules, atoms numbered as in the SMILES, hydrogens last, from a machine-learned potential, ±0.004 eV)

conformer  shape                                                                          energy above the lowest (eV)
1          C1-O2-C3-C4 -171°; C3-C4-C5-N6 -177°; C5-N6-C7-C8 -123°; C9-C10-N11-H22 -155°  0.000
2          C1-O2-C3-C4 176°; C3-C4-C5-N6 177°; C5-N6-C7-C8 -58°; C9-C10-N11-H22 28°       0.007
3          C1-O2-C3-C4 0°; C3-C4-C5-N6 180°; C5-N6-C7-C8 92°; C9-C10-N11-H22 155°         0.125